# Calculated electron affinities of radicals (gas phase, 298.15 K, from a machine-learned potential, ±2 kJ/mol)

| radical | anion | electron affinity (kJ/mol) |
| --- | --- | --- |
| O=C([CH]O)C=CCC(F)(F)F | O=C(C=CCC(F)(F)F)[CH-]O | 199 |
| [O]CC(=O)C=CCC(F)(F)F | O=C(C=CCC(F)(F)F)C[O-] | 250 |
| O=C([CH]S)C=CCC(F)(F)F | O=C(C=CCC(F)(F)F)[CH-]S | 205 |
| O=C(C=CCC(F)(F)F)C[S] | O=C(C=CCC(F)(F)F)C[S-] | 268 |
| O=C([CH]c1ccccc1)C=CCC(F)(F)F | O=C(C=CCC(F)(F)F)[CH-]c1ccccc1 | 236 |
| O=C([CH]C(F)(F)F)C=CCC1CC1 | O=C(C=CCC1CC1)[CH-]C(F)(F)F | 274 |
| O=C([CH]Cc1ccccc1)C=CCC1CC1 | O=C(C=CCC1CC1)[CH-]Cc1ccccc1 | 210 |
| [O]CCC=CC(=O)CC1CC1 | O=C(C=CCC[O-])CC1CC1 | 231 |
| O=C([CH]C1CC1)C=CCCO | O=C(C=CCCO)[CH-]C1CC1 | 216 |